**Geometry and vibrations of O=C[C@@H]1C[C@H]1[SiH3], C4H8OSi (calculated, gas phase, Å, at the energy minimum)**

14
O=C[C@@H]1C[C@H]1[SiH3]
H 1.728 0.369 -0.941
Si 0.379 1.242 1.624
H 1.315 -1.406 -0.972
H -0.701 0.945 -1.160
C 1.018 -0.405 -0.692
C -1.335 -1.125 -1.309
H -0.100 -1.178 1.021
O -2.317 -0.955 -1.991
H -1.041 -2.142 -0.980
H -0.881 1.556 2.324
C 0.180 -0.247 0.540
H 0.753 2.375 0.752
H 1.442 1.023 2.623
C -0.439 -0.053 -0.841

Vibrational wavenumbers, cm⁻¹: 87, 134, 173, 206, 303, 347, 492, 600, 664, 731, 863, 878, 912, 947, 961, 963, 973, 1032, 1079, 1084, 1125, 1194, 1220, 1267, 1370, 1434, 1496, 1777, 2248, 2256, 2261, 2890, 3136, 3139, 3188, 3230
Zero-point energy: 66.7 kcal/mol
Entropy at 298.15 K (vibrations below 60 cm^-1 counted as 60): 352.0 J/(mol K)
Rotational constants (GHz): 7.002, 1.414, 1.275